**Computed enthalpies of homolysis (isolated molecules, 298.15 K, from a machine-learned potential, ±1.8 kJ/mol)**

C=CCCCCOC:

bond	radicals formed	enthalpy of homolysis (kJ/mol)
C-C	vinyl radical ([CH]=C) + [CH2]CCCOC	420
C-C	allyl radical ([CH2]C=C) + [CH2]CCOC	313
C-C	[CH2]CC=C + [CH2]COC	377
C-C	[CH2]CCC=C + [CH2]OC	363
C-O	[CH2]CCCC=C + methoxy radical (C[O])	360
C-O	C=CCCCC[O] + methyl radical ([CH3])	349
C-H	[CH]=CCCCCOC + hydrogen atom ([H])	465
C-H	C=[C]CCCCOC + hydrogen atom ([H])	450
C-H	C=C[CH]CCCOC + hydrogen atom ([H])	352
C-H	C=CC[CH]CCOC + hydrogen atom ([H])	416
C-H	C=CCC[CH]COC + hydrogen atom ([H])	419
C-H	C=CCCC[CH]OC + hydrogen atom ([H])	398
C-H	[CH2]OCCCCC=C + hydrogen atom ([H])	402

C=CCCCF:

bond	radicals formed	enthalpy of homolysis (kJ/mol)
C-C	vinyl radical ([CH]=C) + [CH2]CCF	421
C-C	allyl radical ([CH2]C=C) + [CH2]CF	317
C-C	[CH2]CC=C + [CH2]F	386
C-F	[CH2]CCC=C + fluorine atom ([F])	475
C-H	[CH]=CCCCF + hydrogen atom ([H])	467
C-H	C=[C]CCCF + hydrogen atom ([H])	450
C-H	C=C[CH]CCF + hydrogen atom ([H])	359
C-H	C=CC[CH]CF + hydrogen atom ([H])	420
C-H	C=CCC[CH]F + hydrogen atom ([H])	418

C=CCCCOC:

bond	radicals formed	enthalpy of homolysis (kJ/mol)
C-C	vinyl radical ([CH]=C) + [CH2]CCOC	421
C-C	allyl radical ([CH2]C=C) + [CH2]COC	317
C-C	[CH2]CC=C + [CH2]OC	364
C-O	[CH2]CCC=C + methoxy radical (C[O])	361
C-O	C=CCCC[O] + methyl radical ([CH3])	350
C-H	[CH]=CCCCOC + hydrogen atom ([H])	466
C-H	C=[C]CCCOC + hydrogen atom ([H])	450
C-H	C=C[CH]CCOC + hydrogen atom ([H])	360
C-H	C=CC[CH]COC + hydrogen atom ([H])	420
C-H	C=CCC[CH]OC + hydrogen atom ([H])	399
C-H	[CH2]OCCCC=C + hydrogen atom ([H])	402

C=CCCCOC(C)=O:

bond	radicals formed	enthalpy of homolysis (kJ/mol)
C-C	vinyl radical ([CH]=C) + [CH2]CCOC(C)=O	422
C-C	allyl radical ([CH2]C=C) + [CH2]COC(C)=O	318
C-C	[CH2]CC=C + [CH2]OC(C)=O	376
C-O	[CH2]CCC=C + CC([O])=O	375
C-O	C=CCCC[O] + acetyl radical (C[C]=O)	418
C-C	C=CCCCO[C]=O + methyl radical ([CH3])	393
C-H	[CH]=CCCCOC(C)=O + hydrogen atom ([H])	467
C-H	C=[C]CCCOC(C)=O + hydrogen atom ([H])	451
C-H	C=C[CH]CCOC(C)=O + hydrogen atom ([H])	359
C-H	C=CC[CH]COC(C)=O + hydrogen atom ([H])	419
C-H	C=CCC[CH]OC(C)=O + hydrogen atom ([H])	411
C-H	[CH2]C(=O)OCCCC=C + hydrogen atom ([H])	412

C=CCCC[N+](=O)[O-]:

bond	radicals formed	enthalpy of homolysis (kJ/mol)
C-C	vinyl radical ([CH]=C) + [CH2]CC[N+](=O)[O-]	424
C-C	allyl radical ([CH2]C=C) + [CH2]C[N+](=O)[O-]	321
C-C	[CH2]CC=C + [CH2][N+](=O)[O-]	383
C-H	[CH]=CCCC[N+](=O)[O-] + hydrogen atom ([H])	467
C-H	C=[C]CCC[N+](=O)[O-] + hydrogen atom ([H])	451
C-H	C=C[CH]CC[N+](=O)[O-] + hydrogen atom ([H])	362
C-H	C=CC[CH]C[N+](=O)[O-] + hydrogen atom ([H])	417
C-H	C=CCC[CH][N+](=O)[O-] + hydrogen atom ([H])	406
C-N	[CH2]CCC=C + O=[N+][O-]	263

C=CCCOC:

bond	radicals formed	enthalpy of homolysis (kJ/mol)
C-C	vinyl radical ([CH]=C) + [CH2]COC	423
C-C	allyl radical ([CH2]C=C) + [CH2]OC	301
C-O	[CH2]CC=C + methoxy radical (C[O])	360
C-O	C=CCC[O] + methyl radical ([CH3])	350
C-H	[CH]=CCCOC + hydrogen atom ([H])	466
C-H	C=[C]CCOC + hydrogen atom ([H])	452
C-H	C=C[CH]COC + hydrogen atom ([H])	362
C-H	C=CC[CH]OC + hydrogen atom ([H])	398
C-H	[CH2]OCCC=C + hydrogen atom ([H])	403

C=CCCSC:

bond	radicals formed	enthalpy of homolysis (kJ/mol)
C-C	vinyl radical ([CH]=C) + [CH2]CSC	415
C-C	allyl radical ([CH2]C=C) + [CH2]SC	280
C-S	[CH2]CC=C + C[S]	305
C-S	C=CCC[S] + methyl radical ([CH3])	307
C-H	[CH]=CCCSC + hydrogen atom ([H])	465
C-H	C=[C]CCSC + hydrogen atom ([H])	450
C-H	C=C[CH]CSC + hydrogen atom ([H])	349
C-H	C=CC[CH]SC + hydrogen atom ([H])	388
C-H	[CH2]SCCC=C + hydrogen atom ([H])	391

C=CCC[SiH3]:

bond	radicals formed	enthalpy of homolysis (kJ/mol)
C-C	vinyl radical ([CH]=C) + [CH2]C[SiH3]	409
C-C	allyl radical ([CH2]C=C) + [CH2][SiH3]	300
C-Si	[CH2]CC=C + [SiH3]	358
C-H	[CH]=CCC[SiH3] + hydrogen atom ([H])	464
C-H	C=[C]CC[SiH3] + hydrogen atom ([H])	450
C-H	C=C[CH]C[SiH3] + hydrogen atom ([H])	347
C-H	C=CC[CH][SiH3] + hydrogen atom ([H])	410
Si-H	C=CCC[SiH2] + hydrogen atom ([H])	387